Calculated positions (pm) and forces (nN, ±0.014), one bond to hydrogen stretched or pressed. Atoms in the order of the SMILES, hydrogens last

molecule	bond	relaxed length (pm)	length (pm)	force on H, away from its neighbour (nN)	energy above the relaxed shape (zJ)
C#CCc1cccc(CN)c1	C5–H15	108.3	140.7	-7.571	166

# C#CCc1cccc(CN)c1

atom	x (pm)	y (pm)	z (pm)	Fx (nN)	Fy (nN)	Fz (nN)
C1	376.4	93.3	46.5	-0.051	-0.061	-0.023
C2	310.5	-4.7	22.6	0.041	0.085	0.018
C3	228.7	-122.6	-5.8	0.056	-0.053	-0.043
C4	81.6	-97.9	19.1	0.503	-0.427	0.363
C5	16.8	-157.5	126.8	3.209	-3.822	3.940
C6	-118.6	-133.8	148.9	0.157	-0.428	0.507
C7	-189.5	-50.5	63.5	0.163	0.072	-0.171
C8	-126.1	10.4	-44.9	-0.017	-0.018	0.031
C9	-201.0	106.3	-134.0	-0.023	0.008	-0.036
N10	-196.8	246.1	-90.6	-0.047	-0.015	0.020
C11	9.2	-14.6	-65.9	-0.166	0.011	0.068
H12	434.5	179.5	68.0	0.017	0.019	0.002
H13	244.0	-151.9	-109.9	-0.002	0.009	-0.008
H14	263.0	-205.7	55.9	-0.071	0.058	-0.018
H15	88.6	-242.0	213.4	-3.845	4.554	-4.669
H16	-168.5	-181.0	232.4	0.003	0.032	-0.045
H17	-295.0	-32.9	80.4	-0.019	-0.022	0.037
H18	-160.5	101.7	-235.1	-0.007	0.002	0.015
H19	-305.7	76.4	-140.1	0.014	0.004	0.000
H20	-100.5	276.5	-84.3	0.052	0.020	0.002
H21	-234.3	253.5	3.2	0.003	-0.003	-0.015
H22	59.5	32.0	-150.0	0.028	-0.025	0.025